# Deprotonation enthalpies of Cc1cc(N)[nH]n1, calculated (gas phase, 298.15 K, machine-learned potential, ±1.8 kJ/mol)

ion formed: atom; deprotonation enthalpy (kJ/mol)
Cc1cc([NH-])[nH]n1: N; 1513